## Calculated conformers (gas phase, atoms numbered as in the SMILES, hydrogens last, from a machine-learned potential, ±0.4 kJ/mol)

### O=C(Nc1ncon1)[C@H]1CCC[C@H]2CC[C@H](/C=N/O)[C@@H]21

conformer,shape,relative energy (kJ/mol)
1,O1-C2-N3-C4 -18°; C2-N3-C4-N5 -136°; O1-C2-C9-C10 -63°; C15-C16-C17-N18 141°; C17-N18-O19-H37 -166°; C2 on C9 equatorial; C14 on C13 equatorial; C16 on C20 equatorial; hydrogen bond O19-H···N5 2.16 Å,0.0
2,O1-C2-N3-C4 -2°; C2-N3-C4-N5 -177°; O1-C2-C9-C10 -30°; C15-C16-C17-N18 159°; C17-N18-O19-H37 174°; C2 on C9 equatorial; C14 on C13 equatorial; C16 on C20 equatorial; hydrogen bond N3-H···N18 1.99 Å,0.2
3,O1-C2-N3-C4 -177°; C2-N3-C4-N5 172°; O1-C2-C9-C10 -97°; C15-C16-C17-N18 -16°; C17-N18-O19-H37 -179°; C2 on C9 equatorial; C14 on C13 equatorial; C16 on C20 equatorial,1.0
4,O1-C2-N3-C4 -3°; C2-N3-C4-N5 42°; O1-C2-C9-C10 -36°; C15-C16-C17-N18 161°; C17-N18-O19-H37 175°; C2 on C9 equatorial; C14 on C13 equatorial; C16 on C20 equatorial; hydrogen bond N3-H···N18 2.00 Å,5.2
5,O1-C2-N3-C4 -175°; C2-N3-C4-N5 -6°; O1-C2-C9-C10 -98°; C15-C16-C17-N18 -14°; C17-N18-O19-H37 -177°; C2 on C9 equatorial; C14 on C13 equatorial; C16 on C20 equatorial,5.9

### O=C(Nc1ncon1)[C@H]1CCC[C@H]2CC[C@@H](/C=N/O)[C@H]21

conformer,shape,relative energy (kJ/mol)
1,O1-C2-N3-C4 0°; C2-N3-C4-N5 -44°; O1-C2-C9-C10 139°; C15-C16-C17-N18 -157°; C17-N18-O19-H37 -175°; C2 on C9 equatorial; C14 on C13 equatorial; C16 on C20 axial; hydrogen bond N3-H···N18 1.97 Å,0.0
2,O1-C2-N3-C4 -159°; C2-N3-C4-N5 172°; O1-C2-C9-C10 -117°; C15-C16-C17-N18 -126°; C17-N18-O19-H37 179°; C2 on C9 equatorial; C14 on C13 equatorial; C16 on C20 axial,0.4
3,O1-C2-N3-C4 -13°; C2-N3-C4-N5 -23°; O1-C2-C9-C10 8°; C15-C16-C17-N18 -141°; C17-N18-O19-H37 154°; C2 on C9 equatorial; C14 on C13 equatorial; C16 on C20 axial,2.4
4,O1-C2-N3-C4 -174°; C2-N3-C4-N5 1°; O1-C2-C9-C10 -101°; C15-C16-C17-N18 10°; C17-N18-O19-H37 178°,8.4
5,O1-C2-N3-C4 -164°; C2-N3-C4-N5 163°; O1-C2-C9-C10 -38°; C15-C16-C17-N18 -119°; C17-N18-O19-H37 179°,8.6

### O=C(Nc1ncon1)[C@H]1CCC[C@@H]2CC[C@H](/C=N\O)[C@H]21

conformer,shape,relative energy (kJ/mol)
1,O1-C2-N3-C4 -4°; C2-N3-C4-N5 -175°; O1-C2-C9-C10 -31°; C15-C16-C17-N18 139°; C17-N18-O19-H37 -175°; C2 on C9 axial; C14 on C13 equatorial; C16 on C20 equatorial; hydrogen bond N3-H···O19 1.94 Å,0.0
2,O1-C2-N3-C4 -175°; C2-N3-C4-N5 172°; O1-C2-C9-C10 -98°; C15-C16-C17-N18 154°; C17-N18-O19-H37 -177°; C2 on C9 axial; C14 on C13 equatorial; C16 on C20 equatorial,1.3
3,O1-C2-N3-C4 -3°; C2-N3-C4-N5 40°; O1-C2-C9-C10 -40°; C15-C16-C17-N18 140°; C17-N18-O19-H37 -172°; C2 on C9 axial; C14 on C13 equatorial; C16 on C20 equatorial; hydrogen bond N3-H···O19 1.95 Å,5.7

### O=C(Nc1ncon1)[C@H]1CCCc2ncnnc21

conformer,shape,relative energy (kJ/mol)
1,O1-C2-N3-C4 -2°; C2-N3-C4-N5 -178°; O1-C2-C9-C10 2°; hydrogen bond N3-H···N17 2.11 Å,0.0
2,O1-C2-N3-C4 -4°; C2-N3-C4-N5 41°; O1-C2-C9-C10 -2°; hydrogen bond N3-H···N17 2.07 Å,5.7
3,O1-C2-N3-C4 -2°; C2-N3-C4-N5 -175°; O1-C2-C9-C10 6°; hydrogen bond N3-H···N17 1.98 Å,6.1
4,O1-C2-N3-C4 179°; C2-N3-C4-N5 174°; O1-C2-C9-C10 -94°,6.7
5,O1-C2-N3-C4 -172°; C2-N3-C4-N5 163°; O1-C2-C9-C10 -31°,7.3

### O=C(Nc1ncon1)C1COC1

conformer,shape,relative energy (kJ/mol)
1,O1-C2-N3-C4 180°; C2-N3-C4-N5 -179°; O1-C2-C9-C10 10°,0.0
2,O1-C2-N3-C4 -178°; C2-N3-C4-N5 -10°; O1-C2-C9-C10 -8°,4.8
3,O1-C2-N3-C4 0°; C2-N3-C4-N5 180°; O1-C2-C9-C10 -133°; hydrogen bond N3-H···O11 2.22 Å,8.8
4,O1-C2-N3-C4 0°; C2-N3-C4-N5 -180°; O1-C2-C9-C10 -48°,13.1
5,O1-C2-N3-C4 0°; C2-N3-C4-N5 -1°; O1-C2-C9-C10 133°; hydrogen bond N3-H···O11 2.19 Å,15.7

### O=C(Nc1ncon1)[C@H]1NCC[C@H]2CCC[C@H]21

conformer,shape,relative energy (kJ/mol)
1,O1-C2-N3-C4 4°; C2-N3-C4-N5 176°; O1-C2-C9-N10 162°; C2 on C9 equatorial; C14 on C13 equatorial; C16 on C17 axial,0.0
2,O1-C2-N3-C4 -1°; C2-N3-C4-N5 -177°; O1-C2-C9-N10 -157°; C2 on C9 equatorial; C14 on C13 equatorial; C16 on C17 axial,0.8
3,O1-C2-N3-C4 172°; C2-N3-C4-N5 -171°; O1-C2-C9-N10 -27°; C2 on C9 equatorial; C14 on C13 equatorial; C16 on C17 axial,4.8
4,O1-C2-N3-C4 6°; C2-N3-C4-N5 -37°; O1-C2-C9-N10 165°; C2 on C9 equatorial; C14 on C13 equatorial; C16 on C17 axial,5.3
5,O1-C2-N3-C4 -3°; C2-N3-C4-N5 13°; O1-C2-C9-N10 -160°; C2 on C9 equatorial; C14 on C13 equatorial; C16 on C17 axial; hydrogen bond N3-H···N10 2.12 Å,7.1